Geometry, computed (isolated molecules, Å, at the energy minimum)

NS(=O)(=O)c1cncc(CCO)n1, C6H9N3O3S

22
C6H9N3O3S
C 2.358 -0.035 0.369
H -2.038 2.282 -1.394
C -1.145 0.572 -0.439
H -3.670 0.052 1.677
C 2.397 -1.540 0.120
N -0.052 -0.035 0.014
N 0.025 2.476 -1.205
O 1.497 -2.249 0.941
N -2.849 -0.433 1.350
H 2.056 2.397 -0.893
H 0.621 -1.898 0.746
H 2.441 0.135 1.445
C 1.103 0.615 -0.135
H 3.391 -1.913 0.359
H 3.217 0.442 -0.105
H -2.750 -1.375 1.697
S -2.667 -0.329 -0.267
C 1.119 1.873 -0.757
H 2.208 -1.743 -0.939
O -3.694 0.525 -0.769
O -2.440 -1.639 -0.775
C -1.129 1.819 -1.041

Rotational constants (GHz): 1.082, 0.548, 0.398

NS(=O)(=O)c1cnccc1CCc1coc2cnccc12, C14H13N3O3S

34
C14H13N3O3S
C 1.897 1.522 -2.344
C 0.767 0.890 -1.833
N -1.342 -2.693 4.068
H 3.059 0.302 2.644
N -1.778 -1.148 -2.283
H -1.896 -0.698 1.378
C -1.347 -1.161 2.187
O -2.106 0.604 -0.595
C -0.014 -0.843 2.456
C 2.079 -0.142 2.677
H -2.977 -2.373 2.865
H 1.673 1.616 0.650
H 0.115 -0.717 -0.561
H -0.078 1.440 0.708
C -0.430 1.147 -2.512
O -2.967 0.973 -2.899
S -1.975 0.462 -2.012
H 2.678 2.838 -3.849
H 0.399 -2.867 5.179
C 0.897 0.037 -0.604
H 2.860 1.363 -1.875
O 1.881 -1.042 3.688
C 1.797 2.349 -3.454
H -2.198 -1.435 -3.156
C -1.945 -2.089 3.025
H 1.852 -0.489 -0.648
N 0.653 2.593 -4.096
C -0.437 1.993 -3.621
C 0.988 0.032 1.894
H -1.369 2.185 -4.134
C 0.594 -1.467 3.542
H -2.116 -1.685 -1.497
C -0.076 -2.384 4.336
C 0.861 0.887 0.678

Rotational constants (GHz): 0.563, 0.172, 0.138

NS(=O)(=O)c1cncnc1/C=N/c1ccncn1, C9H8N6O2S

26
C9H8N6O2S
N 2.961 -0.381 0.153
H 4.852 -0.814 0.826
C -1.060 1.356 -1.218
N 3.481 -1.899 1.912
C 1.654 -0.612 0.318
C 3.800 -1.023 0.962
C -1.113 2.883 -2.880
H 1.887 -2.884 2.791
O -1.014 -2.323 0.220
C -2.447 1.279 -1.233
H -0.566 3.540 -3.542
S -0.484 -2.053 1.511
H 1.292 0.484 -1.529
C 2.180 -2.153 2.050
C -3.096 2.077 -2.162
N -2.439 2.891 -2.993
N -1.293 -0.788 2.124
H -1.068 -0.613 3.093
C 0.815 0.190 -0.596
H -2.976 0.619 -0.563
H -1.211 0.016 1.506
O -0.442 -3.047 2.531
C 1.204 -1.531 1.276
N -0.362 0.562 -0.280
H -4.174 2.072 -2.242
N -0.381 2.156 -2.036

Rotational constants (GHz): 0.746, 0.244, 0.192

NS(=O)(=O)c1cnnc(SCO[C@@H]2CC[C@@H]3CCSC[C@H]3C2)n1, C13H20N4O3S3

43
C13H20N4O3S3
S -1.294 -4.416 -3.858
O -0.270 -4.995 -3.060
H 1.136 0.906 2.677
H -0.892 -3.023 -5.542
C 1.832 1.450 0.073
H -1.613 1.072 0.088
S 2.476 2.835 4.442
H 2.550 1.786 -0.679
C 1.916 2.351 1.302
C -3.860 -4.121 -2.875
H 0.393 0.748 -1.384
H -1.245 1.560 2.481
H 0.163 2.414 -0.895
H 3.275 4.331 2.751
S -2.662 -1.498 0.378
C -0.518 1.901 1.742
N -4.372 -2.835 -1.052
H -0.700 -1.065 -0.957
N -0.710 -3.064 -4.551
N -2.098 -2.978 -1.775
H -4.214 -4.777 -3.654
H 0.154 2.509 4.297
H 0.651 3.856 3.273
H -0.361 -2.245 0.329
C 3.511 3.304 3.039
O -0.377 -0.330 0.962
O -2.009 -5.146 -4.851
C 0.884 1.919 2.349
C 0.898 2.832 3.569
H 0.239 -2.857 -4.282
C -2.527 -3.773 -2.739
C 0.431 1.421 -0.525
N -4.767 -3.636 -2.018
C -0.851 -1.305 0.095
H 1.661 3.376 0.994
H -0.799 2.918 1.450
C 3.337 2.364 1.857
H 4.536 3.288 3.407
H 3.612 1.350 2.161
H 2.124 0.436 0.361
H 4.025 2.662 1.060
C -3.059 -2.539 -0.958
C -0.606 1.016 0.514

Rotational constants (GHz): 0.489, 0.072, 0.066